Enthalpies of isomers (computed, isolated molecules, 298.15 K)

C6H13NO2 (±1.7 kJ/mol)

isomer                     relative enthalpy (kJ/mol)
C[C@@H](CCO)CC(N)=O        0.0
CC(C)COC(=O)CN             33.1
CCCOC(=O)CCN               34.8
COC[C@@H](C)CC(N)=O        45.8
CCC[C@@H](C)C[N+](=O)[O-]  294.5

C15H16O (±1.1 kJ/mol)

isomer                            relative enthalpy (kJ/mol)
C#CC/C=C/[C@@H](OC=C)c1ccc(C)cc1  0.0
C#CC/C=C\[C@@H](OC=C)c1ccc(C)cc1  6.8

C12H17NO (±1 kJ/mol)

isomer                            relative enthalpy (kJ/mol)
Nc1ccc([C@@H]2CC[C@H](CO)C2)cc1   0.0
Nc1ccc([C@@H]2CC[C@@H](CO)C2)cc1  0.8

C12H11F (±2 kJ/mol)

isomer                          relative enthalpy (kJ/mol)
CCc1cccc2ccc(F)cc12             0.0
F[C@H]1C=C[C@@H](c2ccccc2)C=C1  120.3
C#C[C@@H]1CC[C@H]1c1ccc(F)cc1   271.2

C5H11F2N3 (±1.9 kJ/mol)

isomer               relative enthalpy (kJ/mol)
FC(F)NN[C@@H]1CCCN1  0.0
CN(C(F)F)C1CNNC1     36.8

C13H23NO3 (±3 kJ/mol)

isomer                                                relative enthalpy (kJ/mol)
CC(=O)[C@@H]1[C@@H](C(N)=O)C[C@@H](O)C[C@H]1C(C)(C)C  0.0
C[C@@H]1CCCC[C@@H]1NC(=O)[C@]1(O)CCCCO1               7.0
C[C@@]1(C(=O)O)CC[C@H](OC2CCCCC2)CN1                  32.0
COC(=O)[C@@H]1CC[C@H]2CCN(CCO)C[C@@H]2C1              68.1
COC(=O)CNC(=O)[C@@H](CC(C)(C)C)C1CC1                  93.7
COC(=O)[C@@H]1OCCCC[C@@H]2CN[C@@H](C)C[C@H]21         125.6
CCO[C@@]12CCN[C@]1(C=O)CO[C@@H]2C(C)(C)C              191.9
CO[C@@H]1CCN[C@@]23COCC[C@]2(OC)CC[C@@H]13            224.8
C[C@@H]([C@@H]1CCCO1)[C@@]1(NO)CCC[C@@H](C=O)C1       272.7
CCN1O[C@@]23CCOCC[C@@H]2CCO[C@H]3[C@H]1C              316.2
CO[C@@]1([N+](=O)[O-])CC[C@H]2CC[C@@H](C)CC[C@@H]2C1  330.0
OCC[C@@H]1CC[C@@H]2[C@@H](C[C@@H](/C=N/O)C1)C[C@H]2O  340.1

C17H15BClNO2 (±1.3 kJ/mol)

isomer                                        relative enthalpy (kJ/mol)
OB(O)/C=C/c1ccc(/C=N/[C@@H]2Cc3ccccc32)cc1Cl  0.0
OB(O)/C=C\c1ccc(/C=N/[C@@H]2Cc3ccccc32)cc1Cl  8.7
OB(O)/C=C/c1ccc(/C=N\[C@@H]2Cc3ccccc32)cc1Cl  32.6

C12H20ClN3O2S (±1.2 kJ/mol)

isomer                                     relative enthalpy (kJ/mol)
COCCc1cc(N(C)[C@@]2(O)C[C@@H](Cl)NCN2)cs1  0.0
COCCc1cc(N(C)[C@@]2(O)C[C@H](Cl)NCN2)cs1   11.7